Bond lengths and angles (computed, gas phase, atoms numbered as in the SMILES, hydrogens last):

**O=C(Nc1cccc(CCO)c1)c1ncccn1**

bond: length (Å)
- O1=C2: 1.212
- C2-N3: 1.360
- N3-C4: 1.401
- C4:C5: 1.399
- C5:C6: 1.384
- C6:C7: 1.393
- C7:C8: 1.392
- C8-C9: 1.504
- C9-C10: 1.526
- C10-O11: 1.417
- C8:C12: 1.397
- C2-C13: 1.521
- C13:N14: 1.329
- N14:C15: 1.332
- C15:C16: 1.388
- C16:C17: 1.385
- C17:N18: 1.333
- C12:C4: 1.394
- N18:C13: 1.336

angle: value (degrees)
- O1-C2-N3: 126.3
- O1-C2-C13: 121.6
- N3-C2-C13: 112.1
- C2-N3-C4: 128.2
- N3-C4-C5: 117.0
- N3-C4-C12: 123.2
- C5-C4-C12: 119.9
- C4-C5-C6: 120.0
- C5-C6-C7: 120.3
- C6-C7-C8: 120.1
- C7-C8-C9: 120.8
- C7-C8-C12: 119.8
- C9-C8-C12: 119.4
- C8-C9-C10: 111.2

**SCNc1cccc(S)c1**

bond: length (Å)
- S1-C2: 1.835
- C2-N3: 1.432
- N3-C4: 1.395
- C4:C5: 1.400
- C5:C6: 1.384
- C6:C7: 1.392
- C7:C8: 1.391
- C8-S9: 1.764
- C8:C10: 1.396
- C10:C4: 1.395

angle: value (degrees)
- S1-C2-N3: 116.4
- C2-N3-C4: 120.5
- N3-C4-C5: 119.0
- N3-C4-C10: 122.0
- C5-C4-C10: 119.0
- C4-C5-C6: 120.2
- C5-C6-C7: 121.1
- C6-C7-C8: 118.8
- C7-C8-S9: 122.7
- C7-C8-C10: 120.6
- S9-C8-C10: 116.7
- C8-C10-C4: 120.2

**CC(=O)NCS(=O)(=O)NCCO**

bond: length (Å)
- C1-C2: 1.506
- C2=O3: 1.216
- C2-N4: 1.375
- N4-C5: 1.425
- C5-S6: 1.791
- S6=O7: 1.427
- S6=O8: 1.438
- S6-N9: 1.625
- N9-C10: 1.465
- C10-C11: 1.516
- C11-O12: 1.418

angle: value (degrees)
- C1-C2-O3: 123.5
- C1-C2-N4: 114.2
- O3-C2-N4: 122.3
- C2-N4-C5: 119.5
- N4-C5-S6: 112.7
- C5-S6-O7: 106.5
- C5-S6-O8: 107.8
- C5-S6-N9: 103.9
- O7-S6-O8: 120.5
- O7-S6-N9: 110.9
- O8-S6-N9: 106.1
- S6-N9-C10: 121.7
- N9-C10-C11: 113.6
- C10-C11-O12: 113.7

**C1CN[C@@H]2CCC[C@H]2C1**

bond: length (Å)
- C1-C2: 1.525
- C2-N3: 1.464
- N3-C4: 1.450
- C4-C5: 1.519
- C5-C6: 1.548
- C6-C7: 1.552
- C7-C8: 1.524
- C8-C9: 1.516
- C9-C1: 1.531
- C8-C4: 1.521

angle: value (degrees)
- C2-C1-C9: 111.5
- C1-C2-N3: 110.4
- C2-N3-C4: 109.7
- N3-C4-C5: 116.5
- N3-C4-C8: 110.0
- C5-C4-C8: 102.8
- C4-C5-C6: 103.6
- C5-C6-C7: 106.0
- C6-C7-C8: 104.3
- C7-C8-C9: 119.2
- C7-C8-C4: 102.3
- C9-C8-C4: 110.5
- C8-C9-C1: 108.7

**C#CC[C@@H](N)C(=O)NCc1ccc(F)cc1**

bond: length (Å)
- C1#C2: 1.206
- C2-C3: 1.460
- C3-C4: 1.534
- C4-N5: 1.457
- C4-C6: 1.528
- C6=O7: 1.223
- C6-N8: 1.348
- N8-C9: 1.451
- C9-C10: 1.507
- C10:C11: 1.397
- C11:C12: 1.388
- C12:C13: 1.384
- C13-F14: 1.344
- C13:C15: 1.381
- C15:C16: 1.392
- C16:C10: 1.392

angle: value (degrees)
- C1-C2-C3: 177.5
- C2-C3-C4: 111.1
- C3-C4-N5: 115.0
- C3-C4-C6: 109.1
- N5-C4-C6: 111.5
- C4-C6-O7: 121.2
- C4-C6-N8: 114.8
- O7-C6-N8: 124.0
- C6-N8-C9: 121.7
- N8-C9-C10: 112.9
- C9-C10-C11: 120.0
- C9-C10-C16: 120.9
- C11-C10-C16: 119.1
- C10-C11-C12: 120.7

**C#CC[C@@H]1COC(=O)[C@@H]1C(C)C**

bond: length (Å)
- C1#C2: 1.205
- C2-C3: 1.461
- C3-C4: 1.535
- C4-C5: 1.523
- C5-O6: 1.439
- O6-C7: 1.357
- C7=O8: 1.197
- C7-C9: 1.524
- C9-C10: 1.527
- C10-C11: 1.526
- C10-C12: 1.526
- C9-C4: 1.533

angle: value (degrees)
- C1-C2-C3: 178.0
- C2-C3-C4: 111.5
- C3-C4-C5: 110.6
- C3-C4-C9: 112.5
- C5-C4-C9: 100.0
- C4-C5-O6: 104.8
- C5-O6-C7: 109.8
- O6-C7-O8: 121.7
- O6-C7-C9: 108.9
- O8-C7-C9: 129.4
- C7-C9-C10: 115.7
- C7-C9-C4: 101.0
- C10-C9-C4: 118.6
- C9-C10-C11: 111.1